## Geometry of C1CC[C@@H]2C[C@@H]3CCOC[C@H]3CC[C@@H]2C1, C14H24O (computed, gas phase, Å, at the energy minimum)

39
C1CC[C@@H]2C[C@@H]3CCOC[C@H]3CC[C@@H]2C1
H -1.362 -2.569 1.968
H -0.630 -0.906 -1.667
C -2.631 -2.620 0.250
O 3.378 2.387 -0.946
C 1.384 2.764 0.366
H 1.860 -1.102 -2.121
H 3.168 3.986 0.261
C 3.105 1.004 -1.006
H 3.553 0.642 -1.931
H -1.312 0.020 1.846
H 1.342 0.777 1.161
C 0.962 1.296 0.271
C 1.465 -0.834 -1.137
C -2.661 -0.127 0.199
H 0.449 -1.322 1.100
H 0.910 3.324 -0.446
C -1.245 -2.576 0.879
H -3.200 0.777 0.491
H 2.111 -1.330 -0.404
H -0.877 1.382 -0.807
H -3.157 -3.523 0.564
H -3.545 -1.359 1.727
H 3.600 0.495 -0.166
C -0.442 -1.339 0.464
C -1.236 -0.058 0.754
H -0.978 2.060 0.794
C 0.059 -1.411 -0.985
H 1.029 3.190 1.307
H -4.412 -1.387 0.199
H 1.156 1.168 -1.844
H -0.677 -3.474 0.628
C 1.614 0.678 -0.976
H -2.543 -2.667 -0.840
H 3.380 2.446 1.113
C -0.567 1.218 0.231
C -3.415 -1.374 0.641
C 2.886 2.935 0.262
H 0.088 -2.456 -1.302
H -2.612 -0.116 -0.895

Rotational constants (GHz): 1.444, 0.338, 0.296